Calculated reaction enthalpies from bond strengths (isolated molecules, 298.15 K, bond dissociation enthalpies in kJ/mol, from a machine-learned potential, ±2 kJ/mol)

C=CC(N)OC(=O)CC(F)F + hydrogen sulfide (S) → O=C(S)CC(F)F + C=CC(N)O
Broken: C-O in C=CC(N)OC(=O)CC(F)F 431, S-H in hydrogen sulfide (S) 380
Formed: C-S in O=C(S)CC(F)F 314, O-H in C=CC(N)O 444
ΔH = 811 - 758 = 53 kJ/mol

C=CC(NC(C)=O)OC(=O)CC#CC + hydrogen ([H][H]) → CC#CCC=O + C=CC(O)NC(C)=O
Broken: C-O in C=CC(NC(C)=O)OC(=O)CC#CC 414, H-H in hydrogen ([H][H]) 435
Formed: C-H in CC#CCC=O 377, O-H in C=CC(O)NC(C)=O 457
ΔH = 849 - 834 = 15 kJ/mol

C=CC(O)OC(=O)CCC#N + hydrogen chloride (Cl) → N#CCCl + C=CC(O)OC(C)=O
Broken: C-C in C=CC(O)OC(=O)CCC#N 330, Cl-H in hydrogen chloride (Cl) 431
Formed: C-Cl in N#CCCl 297, C-H in C=CC(O)OC(C)=O 412
ΔH = 761 - 709 = 52 kJ/mol

C=CC(O)OC(=O)Cc1ccc([N+](=O)[O-])cc1 + chlorine (ClCl) → C=CC(O)OC(=O)Cc1ccc([N+](=O)[O-])c(Cl)c1 + hydrogen chloride (Cl)
Broken: C-H in C=CC(O)OC(=O)Cc1ccc([N+](=O)[O-])cc1 484, Cl-Cl in chlorine (ClCl) 242
Formed: C-Cl in C=CC(O)OC(=O)Cc1ccc([N+](=O)[O-])c(Cl)c1 386, H-Cl in hydrogen chloride (Cl) 431
ΔH = 726 - 817 = -91 kJ/mol